Calculated conformers (isolated molecules, atoms numbered as in the SMILES, hydrogens last, ±0.4 kJ/mol):

**N[C@@H]1N[C@H]2C[C@@H]3NCCCC[C@@]32S1**

conformer	shape	ΔE (kJ/mol)
1	H14-N1-C2-N3 60°	0.0
2	H14-N1-C2-N3 -159°	1.1
3	H14-N1-C2-N3 -175°	2.8
4	H14-N1-C2-N3 -74°	4.2
5	H14-N1-C2-N3 -158°	5.3

**OCC[C@@H]1CC[C@@H](CO)[C@H]2CCC[C@@H]12**

conformer	shape	ΔE (kJ/mol)
1	H15-O1-C2-C3 -178°; O1-C2-C3-C4 -57°; C2-C3-C4-C5 -61°; C6-C7-C8-O9 -179°; C7-C8-O9-H28 64°; C3 on C4 equatorial; C8 on C7 equatorial; C11 on C10 axial; C13 on C14 equatorial	0.0
2	H15-O1-C2-C3 -62°; O1-C2-C3-C4 -59°; C2-C3-C4-C5 -65°; C6-C7-C8-O9 -177°; C7-C8-O9-H28 180°; C3 on C4 equatorial; C8 on C7 equatorial; C11 on C10 axial; C13 on C14 equatorial	0.2
3	H15-O1-C2-C3 -176°; O1-C2-C3-C4 -173°; C2-C3-C4-C5 -65°; C6-C7-C8-O9 -61°; C7-C8-O9-H28 -63°; C3 on C4 equatorial; C8 on C7 equatorial; C11 on C10 axial; C13 on C14 equatorial	3.3
4	H15-O1-C2-C3 -178°; O1-C2-C3-C4 -175°; C2-C3-C4-C5 69°; C6-C7-C8-O9 -177°; C7-C8-O9-H28 179°; C3 on C4 equatorial; C8 on C7 equatorial; C11 on C10 axial; C13 on C14 equatorial	5.0
5	H15-O1-C2-C3 177°; O1-C2-C3-C4 80°; C2-C3-C4-C5 -65°; C6-C7-C8-O9 -179°; C7-C8-O9-H28 63°; C3 on C4 equatorial; C8 on C7 equatorial; C11 on C10 axial; C13 on C14 equatorial	5.4

**OCC[C@@H]1CC[C@@H](CO)[C@H]2CCC[C@H]12**

conformer	shape	ΔE (kJ/mol)
1	H15-O1-C2-C3 -61°; O1-C2-C3-C4 -54°; C2-C3-C4-C5 -53°; C6-C7-C8-O9 -55°; C7-C8-O9-H28 -62°; C3 on C4 axial; C8 on C7 axial; C11 on C10 equatorial; C13 on C14 equatorial	0.0
2	H15-O1-C2-C3 -62°; O1-C2-C3-C4 -54°; C2-C3-C4-C5 -52°; C6-C7-C8-O9 -159°; C7-C8-O9-H28 60°; C3 on C4 axial; C8 on C7 axial; C11 on C10 equatorial; C13 on C14 equatorial	0.8
3	H15-O1-C2-C3 -59°; O1-C2-C3-C4 164°; C2-C3-C4-C5 -167°; C6-C7-C8-O9 -61°; C7-C8-O9-H28 68°; C3 on C4 axial; C8 on C7 axial; C11 on C10 equatorial; C13 on C14 equatorial	11.8
4	H15-O1-C2-C3 58°; O1-C2-C3-C4 178°; C2-C3-C4-C5 63°; C6-C7-C8-O9 -57°; C7-C8-O9-H28 -61°; C3 on C4 axial; C8 on C7 axial; C11 on C10 equatorial; C13 on C14 equatorial	13.3
5	H15-O1-C2-C3 -62°; O1-C2-C3-C4 -57°; C2-C3-C4-C5 -55°; C6-C7-C8-O9 66°; C7-C8-O9-H28 70°	13.8

**C#Cc1cncc2ccc(C[C@@H](N)O)cc12**

conformer	shape	ΔE (kJ/mol)
1	C9-C10-C11-C12 89°; C10-C11-C12-N13 -62°; C11-C12-N13-H25 62°; C11-C12-O14-H27 -57°	0.0
2	C9-C10-C11-C12 -82°; C10-C11-C12-N13 178°; C11-C12-N13-H25 -179°; C11-C12-O14-H27 54°	0.9
3	C9-C10-C11-C12 77°; C10-C11-C12-N13 67°; C11-C12-N13-H25 -168°; C11-C12-O14-H27 -79°	2.7
4	C9-C10-C11-C12 -80°; C10-C11-C12-N13 -57°; C11-C12-N13-H25 -174°; C11-C12-O14-H27 -177°	2.7
5	C9-C10-C11-C12 94°; C10-C11-C12-N13 -54°; C11-C12-N13-H25 67°; C11-C12-O14-H27 -178°	4.8

**CO[C@@H]1O[C@@H](NN)[C@@H]2[C@@H]1CC[C@@]2(F)C(=O)O**

conformer	shape	ΔE (kJ/mol)
1	C1-O2-C3-O4 -65°; O4-C5-N6-N7 -165°; C5-N6-N7-H23 91°; C11-C12-C14-O15 13°; C12-C14-O16-H31 -4°	0.0
2	C1-O2-C3-O4 -65°; O4-C5-N6-N7 -65°; C5-N6-N7-H23 78°; C11-C12-C14-O15 6°; C12-C14-O16-H31 -4°	0.8
3	C1-O2-C3-O4 -66°; O4-C5-N6-N7 42°; C5-N6-N7-H23 -34°; C11-C12-C14-O15 7°; C12-C14-O16-H31 -4°	1.0
4	C1-O2-C3-O4 -65°; O4-C5-N6-N7 -177°; C5-N6-N7-H23 129°; C11-C12-C14-O15 8°; C12-C14-O16-H31 -2°	6.3
5	C1-O2-C3-O4 -64°; O4-C5-N6-N7 -51°; C5-N6-N7-H23 32°; C11-C12-C14-O15 72°; C12-C14-O16-H31 179°	7.3

**CO[C@@H]1O[C@@H](NN)[C@@H]2[C@@H]1CC[C@]2(F)C(=O)O**

conformer	shape	ΔE (kJ/mol)
1	C1-O2-C3-O4 -65°; O4-C5-N6-N7 -56°; C5-N6-N7-H23 -84°; C11-C12-C14-O15 -53°; C12-C14-O16-H31 2°	0.0
2	C1-O2-C3-O4 -64°; O4-C5-N6-N7 -56°; C5-N6-N7-H23 -84°; C11-C12-C14-O15 -47°; C12-C14-O16-H31 177°	0.7
3	C1-O2-C3-O4 -65°; O4-C5-N6-N7 39°; C5-N6-N7-H23 88°; C11-C12-C14-O15 -49°; C12-C14-O16-H31 1°; hydrogen bond N7-H···O15 2.08 Å	1.0
4	C1-O2-C3-O4 -64°; O4-C5-N6-N7 39°; C5-N6-N7-H23 -32°; C11-C12-C14-O15 -43°; C12-C14-O16-H31 176°; hydrogen bond N7-H···O15 2.10 Å	1.5
5	C1-O2-C3-O4 -64°; O4-C5-N6-N7 -57°; C5-N6-N7-H23 -85°; C11-C12-C14-O15 123°; C12-C14-O16-H31 -179°	7.9